Reaction thermochemistry, calculated (isolated molecules, 298.15 K, ±0.5 to 1 kcal/mol)

reaction,type,reaction enthalpy (kcal/mol)
O=S(C=[O+][O-])CCl + hydrogen chloride (Cl) → CS(=O)C=[O+][O-] + chlorine (ClCl),reverse of the chlorination of a saturated carbon,18.7
Oc1c(Br)nnnc1CCl + hydrogen chloride (Cl) → Cc1nnnc(Br)c1O + chlorine (ClCl),reverse of the chlorination of a saturated carbon,23.8
Cc1nnnc(Cl)c1O + hydrogen bromide (Br) → Cc1nnnc(Br)c1O + hydrogen chloride (Cl),reverse of the exchange of bromine for chlorine,-1.1
CC(C)(C)c1cc([N+](=O)[O-])c2ccc(C3CC3)cc2n1 + water (O) → CC(C)(C)c1ccc2ccc(C3CC3)cc2n1 + nitric acid (O[N+](=O)[O-]),reverse of the nitration of the aromatic ring with nitric acid,26.4
CC(C)c1ccc2ccc(C(C)(C)C)nc2c1 → CC(C)(C)c1ccc2ccc(C3CC3)cc2n1 + hydrogen ([H][H]),reverse of the opening of the three-membered ring with hydrogen,36.6